## Enthalpies of isomers (calculated, gas phase, 298.15 K, from a machine-learned potential, ±0.3 kcal/mol)

### C5H3BrFN3O2

isomer,relative enthalpy (kcal/mol)
O/N=C/c1nnc(O)c(F)c1Br,0.1
O/N=C\c1nnc(O)c(F)c1Br,0.0

### C11H19F2NO3

isomer,relative enthalpy (kcal/mol)
CCO[C@@]1(O)NCC[C@H]2CCCO[C@]21C(F)F,2.6
CCO[C@@]1(O)NCC[C@@H]2CCCO[C@]21C(F)F,0.6
CCO[C@@]1(O)NCC[C@@H]2CCCO[C@@]21C(F)F,0.1
CCO[C@@]1(O)NCC[C@H]2CCCO[C@@]21C(F)F,0.0

### C12H20FNO5

isomer,relative enthalpy (kcal/mol)
COC(=O)[C@@H]1CC[C@@H](C(=O)OC)N(CCO)[C@@H](F)C1,4.4
COC(=O)[C@@H]1CC[C@H](C(=O)OC)N(CCO)[C@H](F)C1,1.6
COC(=O)[C@@H]1CC[C@H](C(=O)OC)N(CCO)[C@@H](F)C1,0.5
COC(=O)[C@@H]1CC[C@@H](C(=O)OC)N(CCO)[C@H](F)C1,0.0

### C12H22BN3O4

isomer,relative enthalpy (kcal/mol)
CC[C@@H]1C[C@H](C=O)N(B(O)O)[C@@H]1NC(=O)[C@H]1CCNC1,3.7
CC[C@@H]1C[C@@H](C=O)N(B(O)O)[C@@H]1NC(=O)[C@H]1CCNC1,2.0
CC[C@@H]1C[C@@H](C=O)N(B(O)O)[C@H]1NC(=O)[C@H]1CCNC1,0.1
CC[C@@H]1C[C@@H](C=O)N(B(O)O)[C@H]1NC(=O)[C@@H]1CCNC1,0.0